## Reaction enthalpies from bond strengths, calculated (gas phase, 298.15 K, bond dissociation enthalpies in kJ/mol, ±1.9 kJ/mol)

CN=CS(C)=O + BrBr (bromine) -> CS(=O)C=NCBr + Br (hydrogen bromide)
Broken: C-H in CN=CS(C)=O 368.1, Br-Br in BrBr (bromine) 192.5
Formed: C-Br in CS(=O)C=NCBr 232.8, H-Br in Br (hydrogen bromide) 364.7
ΔH = 560.6 - 597.5 = -36.9 kJ/mol